Enthalpies of isomers of C11H13NO5S (calculated, isolated molecules, 298.15 K, ±0.03 eV):

isomer: relative enthalpy (eV)
- COC(=O)CNC(=O)c1cccc(S(C)(=O)=O)c1: 0.271
- COC(=O)c1cccc(C(=O)NCS(C)(=O)=O)c1: 0.100
- CC(=O)Oc1cccc(C(=O)NCS(C)(=O)=O)c1: 0.112
- COc1ccc(CC(=O)O/N=C/S(C)(=O)=O)cc1: 3.134
- CC(=O)O[C@@H](NC(=O)c1ccccc1)S(C)(=O)=O: 0.170
- CC(=O)OCNC(=O)c1cccc(S(C)(=O)=O)c1: 0.015
- COC(=O)c1cccc(NC(=O)CS(C)(=O)=O)c1: 0.057
- CS(=O)(=O)[C@@H](CC=O)Cc1ccc([N+](=O)[O-])cc1: 3.583
- CC(=O)NCOC(=O)c1cccc(S(C)(=O)=O)c1: 0.000
- CC(=O)Nc1cccc(C(=O)OCS(C)(=O)=O)c1: 0.181
- COc1ccc(/C=N/OC(=O)CS(C)(=O)=O)cc1: 2.684
- COC(=O)[C@@H](NC(=O)c1ccccc1)S(C)(=O)=O: 0.319